Bond lengths and angles of C=C(CO/C=C/B(O)O)P(C)C (computed, isolated molecules, atoms numbered as in the SMILES, hydrogens last)

{"bond": "C1=C2", "length_angstrom": 1.335}
{"bond": "C2-C3", "length_angstrom": 1.511}
{"bond": "C3-O4", "length_angstrom": 1.418}
{"bond": "O4-C5", "length_angstrom": 1.351}
{"bond": "C5=C6", "length_angstrom": 1.341}
{"bond": "C6-B7", "length_angstrom": 1.544}
{"bond": "B7-O8", "length_angstrom": 1.372}
{"bond": "B7-O9", "length_angstrom": 1.366}
{"bond": "C2-P10", "length_angstrom": 1.819}
{"bond": "P10-C11", "length_angstrom": 1.830}
{"bond": "P10-C12", "length_angstrom": 1.841}

{"angle": "C1-C2-C3", "value_degrees": 121.4}
{"angle": "C1-C2-P10", "value_degrees": 124.4}
{"angle": "C3-C2-P10", "value_degrees": 114.0}
{"angle": "C2-C3-O4", "value_degrees": 114.2}
{"angle": "C3-O4-C5", "value_degrees": 116.6}
{"angle": "O4-C5-C6", "value_degrees": 128.4}
{"angle": "C5-C6-B7", "value_degrees": 119.6}
{"angle": "C6-B7-O8", "value_degrees": 123.0}
{"angle": "C6-B7-O9", "value_degrees": 119.9}
{"angle": "O8-B7-O9", "value_degrees": 117.2}
{"angle": "C2-P10-C11", "value_degrees": 102.0}
{"angle": "C2-P10-C12", "value_degrees": 99.7}
{"angle": "C11-P10-C12", "value_degrees": 99.5}